**Conformers of CP(C)ON[C@H]1C[C@](/C=N\O)(OC(F)(F)F)S1, calculated (gas phase, atoms numbered as in the SMILES, hydrogens last, machine-learned potential, ±0.1 kcal/mol)**

| conformer | shape | energy above the lowest (kcal/mol) |
| --- | --- | --- |
| 1 | C1-P2-O4-N5 50°; P2-O4-N5-C6 -125°; O4-N5-C6-C7 -169°; C7-C8-C9-N10 -51°; C9-N10-O11-H29 -179° | 0.00 |
| 2 | C1-P2-O4-N5 -85°; P2-O4-N5-C6 149°; O4-N5-C6-C7 -57°; C7-C8-C9-N10 -59°; C9-N10-O11-H29 -177° | 0.11 |
| 3 | C1-P2-O4-N5 -51°; P2-O4-N5-C6 137°; O4-N5-C6-C7 -60°; C7-C8-C9-N10 -32°; C9-N10-O11-H29 -178° | 3.42 |
| 4 | C1-P2-O4-N5 175°; P2-O4-N5-C6 144°; O4-N5-C6-C7 -60°; C7-C8-C9-N10 -32°; C9-N10-O11-H29 -178° | 3.91 |